**Heats of reaction, computed (gas phase, 298.15 K, ±0.8 kcal/mol)**

| reaction | type | ΔH (kcal/mol) | ΔG (kcal/mol) | log10 K |
| --- | --- | --- | --- | --- |
| C=Cc1c[nH]c2cc(CN)ccc12 + Cl -> CC(Cl)c1c[nH]c2cc(CN)ccc12 | addition of hydrogen chloride to the C=C bond | -14.1 | -3.4 | 2.5 |
| C=Cc1c[nH]c2cc(CN)ccc12 + Cl -> NCc1ccc2c(CCCl)c[nH]c2c1 | addition of hydrogen chloride to the C=C bond | -12.7 | -2.3 | 1.7 |
| C=Cc1c[nH]c2cc(NC(C)=O)ccc12 + O[N+](=O)[O-] -> C=Cc1c([N+](=O)[O-])[nH]c2cc(NC(C)=O)ccc12 + O | nitration of the aromatic ring with nitric acid | -29.6 | -27.8 | 20.4 |
| C=Cc1c[nH]c2cc(NC(C)=O)ccc12 + ClCl -> C=Cc1c[nH]c2cc(NC(C)=O)cc(Cl)c12 + Cl | chlorination of the aromatic ring | -27.9 | -27.3 | 20.0 |
| C=Cc1c[nH]c2cc(O)ccc12 + Cl -> Oc1ccc2c(CCCl)c[nH]c2c1 | addition of hydrogen chloride to the C=C bond | -12.8 | -2.4 | 1.8 |
| C=Cc1c[nH]c2cc(O)ccc12 + BrBr -> Oc1ccc2c(C(Br)CBr)c[nH]c2c1 | addition of bromine to the C=C bond | -27.3 | -15.6 | 11.4 |
| C=Cc1c[nH]c2cc(OC(C)=O)ccc12 + O -> CC(=O)Oc1ccc2c(CCO)c[nH]c2c1 | addition of water to the C=C bond | -7.5 | 3.7 | -2.7 |
| C=Cc1c[nH]c2cc(OC(C)=O)ccc12 + C=CC=C -> CC(=O)Oc1ccc2c(C3CC=CCC3)c[nH]c2c1 | Diels-Alder reaction with 1,3-butadiene | -37.0 | -22.0 | 16.1 |
| C=Cc1c[nH]c2cc(S)ccc12 + Br -> CC(Br)c1c[nH]c2cc(S)ccc12 | addition of hydrogen bromide to the C=C bond | -16.6 | -5.6 | 4.1 |
| C=Cc1c[nH]c2cc(S)ccc12 + Cl -> CC(Cl)c1c[nH]c2cc(S)ccc12 | addition of hydrogen chloride to the C=C bond | -14.2 | -3.4 | 2.5 |
| C=Cc1c[nH]c2cc(SC)ccc12 + OO -> C=Cc1c[nH]c2cc(S(C)=O)ccc12 + O | oxidation of the sulfur atom with hydrogen peroxide | -52.7 | -50.8 | 37.3 |
| C=Cc1c[nH]c2cc(SC)ccc12 + Cl -> CSc1ccc2c(C(C)Cl)c[nH]c2c1 | addition of hydrogen chloride to the C=C bond | -14.3 | -3.4 | 2.5 |
| C=Cc1c[nH]c2cc([N+](=O)[O-])ccc12 + Br -> O=[N+]([O-])c1ccc2c(CCBr)c[nH]c2c1 | addition of hydrogen bromide to the C=C bond | -15.0 | -3.9 | 2.9 |
| C=Cc1c[nH]c2cc([N+](=O)[O-])ccc12 + O -> CC(O)c1c[nH]c2cc([N+](=O)[O-])ccc12 | addition of water to the C=C bond | -9.8 | 1.5 | -1.1 |
| C=Cc1ccc2c(C#N)c[nH]c2c1 + Cl -> CC(Cl)c1ccc2c(C#N)c[nH]c2c1 | addition of hydrogen chloride to the C=C bond | -14.0 | -3.1 | 2.3 |
| C=Cc1ccc2c(C#N)c[nH]c2c1 + C -> C#N + C=Cc1ccc2c(C)c[nH]c2c1 | exchange of groups with methane | 11.1 | 10.2 | -7.5 |
| C=Cc1ccc2c(C(=O)OC)c[nH]c2c1 + ClCl -> C=Cc1cc(Cl)c2c(C(=O)OC)c[nH]c2c1 + Cl | chlorination of the aromatic ring | -24.3 | -23.6 | 17.3 |
| C=Cc1ccc2c(C(=O)OC)c[nH]c2c1 + Br -> COC(=O)c1c[nH]c2cc(C(C)Br)ccc12 | addition of hydrogen bromide to the C=C bond | -16.6 | -5.4 | 4.0 |
| C=Cc1ccc2c(C(C)(C)C)c[nH]c2c1 + ClCl -> C=Cc1ccc2c(C(C)(C)C)c(Cl)[nH]c2c1 + Cl | chlorination of the aromatic ring | -25.2 | -24.5 | 18.0 |
| C=Cc1ccc2c(C(C)(C)C)c[nH]c2c1 + O -> CC(O)c1ccc2c(C(C)(C)C)c[nH]c2c1 | addition of water to the C=C bond | -9.9 | 1.4 | -1.0 |
| C=Cc1ccc2c(C(C)=O)c[nH]c2c1 + O -> CC(=O)c1c[nH]c2cc(CCO)ccc12 | addition of water to the C=C bond | -7.9 | 3.5 | -2.6 |
| C=Cc1ccc2c(C(C)=O)c[nH]c2c1 + O[N+](=O)[O-] -> C=Cc1cc([N+](=O)[O-])c2c(C(C)=O)c[nH]c2c1 + O | nitration of the aromatic ring with nitric acid | -24.4 | -22.2 | 16.3 |
| C=Cc1ccc2c(C(C)C)c[nH]c2c1 + O[N+](=O)[O-] -> C=Cc1cc([N+](=O)[O-])c2c(C(C)C)c[nH]c2c1 + O | nitration of the aromatic ring with nitric acid | -28.5 | -26.6 | 19.5 |
| C=Cc1ccc2c(C(C)C)c[nH]c2c1 + O[N+](=O)[O-] -> C=Cc1ccc2c(C(C)C)c[nH]c2c1[N+](=O)[O-] + O | nitration of the aromatic ring with nitric acid | -30.5 | -28.2 | 20.7 |